## Conformers of CC(=O)Nc1nc(N)co1, computed (isolated molecules, atoms numbered as in the SMILES, hydrogens last, machine-learned potential, ±0.4 kJ/mol)

{"conformer": "1", "shape": "C1-C2-N4-C5 -1°; C2-N4-C5-N6 0°; N6-C7-N8-H15 27°", "delta_e_kj_per_mol": 0.0}
{"conformer": "2", "shape": "C1-C2-N4-C5 -1°; C2-N4-C5-N6 -179°; N6-C7-N8-H15 -26°", "delta_e_kj_per_mol": 4.8}
{"conformer": "3", "shape": "C1-C2-N4-C5 -179°; C2-N4-C5-N6 179°; N6-C7-N8-H15 -153°", "delta_e_kj_per_mol": 12.3}
{"conformer": "4", "shape": "C1-C2-N4-C5 178°; C2-N4-C5-N6 3°; N6-C7-N8-H15 -24°", "delta_e_kj_per_mol": 18.4}